**Reaction energies (computed, isolated molecules, 298.15 K, machine-learned potential, ±0.8 kcal/mol)**

reaction: ΔH (kcal/mol); ΔG (kcal/mol)
NCc1cc(C(=O)O)no1 → NCc1ccno1 + O=C=O: -7.8; -18.6
NCc1cc(C(=O)O)no1 + C → Cc1cc(CN)on1 + O=CO: 3.6; 1.2
NCc1cc(C(=O)O)no1 + O[N+](=O)[O-] → NCc1onc(C(=O)O)c1[N+](=O)[O-] + O: -19.9; -18.3
NCc1cc(C(=O)O)no1 + C → CN + Cc1cc(C(=O)O)no1: 2.9; 0.8
CC(=O)Oc1cnc([N+](=O)[O-])nc1 + ClCl → CC(=O)Oc1cnc([N+](=O)[O-])nc1Cl + Cl: -28.3; -27.6
CC(=O)Oc1cnc([N+](=O)[O-])nc1 + O → CC(=O)O + O=[N+]([O-])c1ncc(O)cn1: -2.4; -3.6
CC(=O)Oc1cnc([N+](=O)[O-])nc1 + O[N+](=O)[O-] → CC(=O)Oc1cnc([N+](=O)[O-])nc1[N+](=O)[O-] + O: -20.8; -19.3
CC(=O)Oc1cnc([N+](=O)[O-])nc1 + ClCl → O=C(CCl)Oc1cnc([N+](=O)[O-])nc1 + Cl: -21.4; -20.5
CC(=O)Nc1nc2ccc(Br)cc2[nH]1 + Cl → CC(=O)Nc1nc2ccc(Cl)cc2[nH]1 + Br: 1.2; 1.1
CC(=O)Nc1nc2ccc(Br)cc2[nH]1 + C → CC + O=CNc1nc2ccc(Br)cc2[nH]1: 9.7; 9.5
CC(=O)Nc1nc2ccc(Br)cc2[nH]1 + ClCl → O=C(CCl)Nc1nc2ccc(Br)cc2[nH]1 + Cl: -25.5; -24.2
CC(=O)Nc1nc2ccc(Br)cc2[nH]1 + O[N+](=O)[O-] → CC(=O)Nc1nc2ccc(Br)c([N+](=O)[O-])c2[nH]1 + O: -24.2; -22.5
Nc1cccc(OCC2CC2)c1 + ClCl → Nc1ccc(Cl)c(OCC2CC2)c1 + Cl: -27.4; -26.9
Nc1cccc(OCC2CC2)c1 + O[N+](=O)[O-] → Nc1cc(OCC2CC2)cc([N+](=O)[O-])c1 + O: -30.9; -29.4
Nc1cccc(OCC2CC2)c1 + ClCl → Nc1cccc(OCC2(Cl)CC2)c1 + Cl: -29.4; -28.5
Nc1cccc(OCC2CC2)c1 + ClCl → Nc1cc(OCC2CC2)ccc1Cl + Cl: -30.3; -29.5
COc1ccccc1CNP(C)C + ClCl → CP(C)NCc1ccccc1OCCl + Cl: -28.6; -27.9
COc1ccccc1CNP(C)C + C → CNP(C)C + COc1ccccc1C: 5.6; 2.5
COc1ccccc1CNP(C)C + O[N+](=O)[O-] → COc1cc([N+](=O)[O-])ccc1CNP(C)C + O: -29.4; -28.3
COc1ccccc1CNP(C)C + O[N+](=O)[O-] → COc1c(CNP(C)C)cccc1[N+](=O)[O-] + O: -21.9; -20.9
CCc1cccc(C=CCOC)c1 + O[N+](=O)[O-] → CCc1cc(C=CCOC)ccc1[N+](=O)[O-] + O: -29.0; -27.1
CCc1cccc(C=CCOC)c1 + Br → CCc1cccc(C(Br)CCOC)c1: -16.5; -5.1
CCc1cccc(C=CCOC)c1 + ClCl → CCc1cccc(C=CCOC)c1Cl + Cl: -29.2; -28.1
CCc1cccc(C=CCOC)c1 + C → C=CCOC + CCc1cccc(C)c1: 7.2; 4.5
CC(=O)C1CCCC([N+](=O)[O-])O1 + C → CC + O=CC1CCCC([N+](=O)[O-])O1: 10.6; 9.4
CC(=O)C1CCCC([N+](=O)[O-])O1 + C#N → CC(O)(C#N)C1CCCC([N+](=O)[O-])O1: -10.4; 1.1
CC(=O)C1CCCC([N+](=O)[O-])O1 + NO → CC(=NO)C1CCCC([N+](=O)[O-])O1 + O: -11.3; -9.9
CC(=O)C1CCCC([N+](=O)[O-])O1 + CN → CN=C(C)C1CCCC([N+](=O)[O-])O1 + O: -1.5; -0.5
COc1cc2ccc(Cl)cc2o1 + O[N+](=O)[O-] → COc1cc2cc([N+](=O)[O-])c(Cl)cc2o1 + O: -23.7; -22.4
COc1cc2ccc(Cl)cc2o1 + ClCl → COc1oc2cc(Cl)ccc2c1Cl + Cl: -23.9; -23.9
COc1cc2ccc(Cl)cc2o1 + ClCl → ClCOc1cc2ccc(Cl)cc2o1 + Cl: -28.3; -27.5
COc1cc2ccc(Cl)cc2o1 + O[N+](=O)[O-] → COc1cc2c([N+](=O)[O-])cc(Cl)cc2o1 + O: -30.3; -28.8